# Bond strengths, computed (isolated molecules, 298.15 K, ±2 kJ/mol)

## CC(C)(C)CC(=O)OCC(F)(F)F

bond: radicals formed | bond dissociation enthalpy (kJ/mol)
- C-C: C[C](C)C + [CH2]C(=O)OCC(F)(F)F | 350
- C-C: [CH3] + C[C](C)CC(=O)OCC(F)(F)F | 363
- C-O: CC(C)(C)CC([O])=O + [CH2]C(F)(F)F | 365
- C-H: CC(C)(C)[CH]C(=O)OCC(F)(F)F + [H] | 396
- C-C: [CH2]C(C)(C)C + O=[C]OCC(F)(F)F | 401
- C-C: [CH2]OC(=O)CC(C)(C)C + F[C](F)F | 404
- C-O: CC(C)(C)C[C]=O + [O]CC(F)(F)F | 416
- C-H: CC(C)(C)CC(=O)O[CH]C(F)(F)F + [H] | 417
- C-H: [CH2]C(C)(C)CC(=O)OCC(F)(F)F + [H] | 429
- C-F: CC(C)(C)CC(=O)OC[C](F)F + [F] | 531

## CC(C)(C)CC(=O)OCC(N)=O

- C-C: C[C](C)C + [CH2]C(=O)OCC(N)=O | 348
- C-O: CC(C)(C)CC([O])=O + [CH2]C(N)=O | 352
- C-C: [CH2]OC(=O)CC(C)(C)C + N[C]=O | 358
- C-C: [CH3] + C[C](C)CC(=O)OCC(N)=O | 363
- C-H: CC(C)(C)CC(=O)O[CH]C(N)=O + [H] | 387
- C-C: [CH2]C(C)(C)C + NC(=O)CO[C]=O | 395
- C-H: CC(C)(C)[CH]C(=O)OCC(N)=O + [H] | 395
- C-O: CC(C)(C)C[C]=O + NC(=O)C[O] | 407
- C-N: CC(C)(C)CC(=O)OC[C]=O + [NH2] | 416
- C-H: [CH2]C(C)(C)CC(=O)OCC(N)=O + [H] | 429
- N-H: CC(C)(C)CC(=O)OCC([NH])=O + [H] | 472

## CC(C)(C)CC(=O)OCC1CC1

- C-C: C[C](C)C + [CH2]C(=O)OCC1CC1 | 349
- C-O: CC(C)(C)CC([O])=O + [CH2]C1CC1 | 363
- C-C: [CH3] + C[C](C)CC(=O)OCC1CC1 | 364
- C-C: [CH2]C(C)(C)C + O=[C]OCC1CC1 | 392
- C-H: CC(C)(C)[CH]C(=O)OCC1CC1 + [H] | 399
- C-H: CC(C)(C)CC(=O)O[CH]C1CC1 + [H] | 403
- C-C: [CH2]OC(=O)CC(C)(C)C + [CH]1CC1 | 415
- C-O: CC(C)(C)C[C]=O + [O]CC1CC1 | 417
- C-H: [CH2]C(C)(C)CC(=O)OCC1CC1 + [H] | 430
- C-H: CC(C)(C)CC(=O)OC[C]1CC1 + [H] | 449
- C-H: CC(C)(C)CC(=O)OCC1[CH]C1 + [H] | 456

## CC(C)(C)CC(=O)OCC=O

- C-O: CC(C)(C)CC([O])=O + [CH2]C=O | 335
- C-C: [CH2]OC(=O)CC(C)(C)C + [CH]=O | 341
- C-C: C[C](C)C + [CH2]C(=O)OCC=O | 351
- C-C: [CH3] + C[C](C)CC(=O)OCC=O | 362
- C-H: CC(C)(C)CC(=O)O[CH]C=O + [H] | 371
- C-H: CC(C)(C)CC(=O)OC[C]=O + [H] | 375
- C-H: CC(C)(C)[CH]C(=O)OCC=O + [H] | 399
- C-C: [CH2]C(C)(C)C + O=[C]OCC=O | 403
- C-O: CC(C)(C)C[C]=O + [O]CC=O | 419
- C-H: [CH2]C(C)(C)CC(=O)OCC=O + [H] | 430

## CC(C)(C)CC(=O)OCCl

- C-Cl: [CH2]OC(=O)CC(C)(C)C + [Cl] | 346
- C-C: C[C](C)C + [CH2]C(=O)OCCl | 349
- C-O: CC(C)(C)CC([O])=O + [CH2]Cl | 360
- C-C: [CH3] + C[C](C)CC(=O)OCCl | 363
- C-C: [CH2]C(C)(C)C + O=[C]OCCl | 398
- C-H: CC(C)(C)[CH]C(=O)OCCl + [H] | 403
- C-O: CC(C)(C)C[C]=O + [O]CCl | 403
- C-H: CC(C)(C)CC(=O)O[CH]Cl + [H] | 413
- C-H: [CH2]C(C)(C)CC(=O)OCCl + [H] | 430

## CC(C)(C)CC(=O)OCN

- C-C: C[C](C)C + [CH2]C(=O)OCN | 347
- C-O: CC(C)(C)CC([O])=O + [CH2]N | 361
- C-C: [CH3] + C[C](C)CC(=O)OCN | 363
- C-N: [CH2]OC(=O)CC(C)(C)C + [NH2] | 378
- C-C: [CH2]C(C)(C)C + NCO[C]=O | 386
- C-H: CC(C)(C)[CH]C(=O)OCN + [H] | 396
- C-H: CC(C)(C)CC(=O)O[CH]N + [H] | 403
- C-O: CC(C)(C)C[C]=O + NC[O] | 412
- C-H: [CH2]C(C)(C)CC(=O)OCN + [H] | 429
- N-H: CC(C)(C)CC(=O)OC[NH] + [H] | 433